# Deprotonation enthalpies, computed (gas phase, 298.15 K, from a machine-learned potential, ±0.6 kcal/mol)

## CCC1CC(Br)OC1=O

ion formed	atom	deprotonation enthalpy (kcal/mol)
CC[C-]1CC(Br)OC1=O	C	355.6

## CC(=O)NCC(=O)OCCc1ccccc1

ion formed	atom	deprotonation enthalpy (kcal/mol)
CC(=O)[N-]CC(=O)OCCc1ccccc1	N	350.5
CC(=O)N[CH-]C(=O)OCCc1ccccc1	C	357.0
[CH2-]C(=O)NCC(=O)OCCc1ccccc1	C	368.8

## NC(C(=O)NC[N+](=O)[O-])C1CCC1

ion formed	atom	deprotonation enthalpy (kcal/mol)
NC(C(=O)[N-]C[N+](=O)[O-])C1CCC1	N	341.7
NC(C(=O)N[CH-][N+](=O)[O-])C1CCC1	C	345.4
N[C-](C(=O)NC[N+](=O)[O-])C1CCC1	C	361.1